Bond dissociation enthalpy by substituent, calculated (gas phase, 298.15 K, machine-learned potential, ±0.5 kcal/mol)

| substituent | molecule | product | bond dissociation enthalpy (kcal/mol) |
| --- | --- | --- | --- |
| 4-methoxyphenyl | COc1ccc(C=C=Cc2ccncc2)cc1 | COc1ccc(C=C=[C]c2ccncc2)cc1 + [H] | 81.3 |
| carboxy | O=C(O)C=C=Cc1ccncc1 | O=C(O)C=C=[C]c1ccncc1 + [H] | 85.7 |
| fluoro | FC=C=Cc1ccncc1 | FC=C=[C]c1ccncc1 + [H] | 85.8 |
| bromo | BrC=C=Cc1ccncc1 | BrC=C=[C]c1ccncc1 + [H] | 86.1 |
| methyl | CC=C=Cc1ccncc1 | CC=C=[C]c1ccncc1 + [H] | 86.8 |
| H | C=C=Cc1ccncc1 | C=C=[C]c1ccncc1 + [H] | 87.5 |
| 2-oxopropyl | CC(=O)CC=C=Cc1ccncc1 | CC(=O)CC=C=[C]c1ccncc1 + [H] | 87.8 |
| silyl | [SiH3]C=C=Cc1ccncc1 | [SiH3]C=C=[C]c1ccncc1 + [H] | 88.0 |

| substituent | molecule | product | bond dissociation enthalpy (kcal/mol) |
| --- | --- | --- | --- |
| ethyl | C=CC(CC)NC(=O)c1ccccc1 | C=CC(CC)NC(=O)c1[c]cccc1 + [H] | 110.5 |
| dimethylamino | C=CC(NC(=O)c1ccccc1)N(C)C | C=CC(NC(=O)c1[c]cccc1)N(C)C + [H] | 110.6 |
| cyclopropyl | C=CC(NC(=O)c1ccccc1)C1CC1 | C=CC(NC(=O)c1[c]cccc1)C1CC1 + [H] | 110.6 |
| chloro | C=CC(Cl)NC(=O)c1ccccc1 | C=CC(Cl)NC(=O)c1[c]cccc1 + [H] | 110.6 |
| vinyl | C=CC(C=C)NC(=O)c1ccccc1 | C=CC(C=C)NC(=O)c1[c]cccc1 + [H] | 110.7 |
| methylthio | C=CC(NC(=O)c1ccccc1)SC | C=CC(NC(=O)c1[c]cccc1)SC + [H] | 110.7 |
| phenyl | C=CC(NC(=O)c1ccccc1)c1ccccc1 | C=CC(NC(=O)c1[c]cccc1)c1ccccc1 + [H] | 110.8 |
| trifluoromethyl | C=CC(NC(=O)c1ccccc1)C(F)(F)F | C=CC(NC(=O)c1[c]cccc1)C(F)(F)F + [H] | 110.8 |
| amino | C=CC(N)NC(=O)c1ccccc1 | C=CC(N)NC(=O)c1[c]cccc1 + [H] | 110.8 |
| hydroxymethyl | C=CC(CO)NC(=O)c1ccccc1 | C=CC(CO)NC(=O)c1[c]cccc1 + [H] | 110.9 |
| aminomethyl | C=CC(CN)NC(=O)c1ccccc1 | C=CC(CN)NC(=O)c1[c]cccc1 + [H] | 110.9 |
| carbamoyl | C=CC(NC(=O)c1ccccc1)C(N)=O | C=CC(NC(=O)c1[c]cccc1)C(N)=O + [H] | 110.9 |
| cyano | C=CC(C#N)NC(=O)c1ccccc1 | C=CC(C#N)NC(=O)c1[c]cccc1 + [H] | 110.9 |
| ethynyl | C#CC(C=C)NC(=O)c1ccccc1 | C#CC(C=C)NC(=O)c1[c]cccc1 + [H] | 110.9 |
| methoxycarbonyl | C=CC(NC(=O)c1ccccc1)C(=O)OC | C=CC(NC(=O)c1[c]cccc1)C(=O)OC + [H] | 111.0 |
| carboxy | C=CC(NC(=O)c1ccccc1)C(=O)O | C=CC(NC(=O)c1[c]cccc1)C(=O)O + [H] | 111.0 |
| formyl | C=CC(C=O)NC(=O)c1ccccc1 | C=CC(C=O)NC(=O)c1[c]cccc1 + [H] | 111.2 |
| hydroxy | C=CC(O)NC(=O)c1ccccc1 | C=CC(O)NC(=O)c1[c]cccc1 + [H] | 111.3 |
| isopropyl | C=CC(NC(=O)c1ccccc1)C(C)C | C=CC(NC(=O)c1[c]cccc1)C(C)C + [H] | 111.6 |
| mercapto | C=CC(S)NC(=O)c1ccccc1 | C=CC(S)NC(=O)c1[c]cccc1 + [H] | 111.7 |

| substituent | molecule | product | bond dissociation enthalpy (kcal/mol) |
| --- | --- | --- | --- |
| H | C#CC(C)(O)OC | C#CC(C)([O])O + [CH3] | 86.1 |
| carboxymethyl | C#CC(O)(CCC(=O)O)OC | C#CC([O])(O)CCC(=O)O + [CH3] | 86.6 |
| difluoromethyl | C#CC(O)(CC(F)F)OC | C#CC([O])(O)CC(F)F + [CH3] | 87.1 |
| methylthio | C#CC(O)(CSC)OC | C#CC([O])(O)CSC + [CH3] | 87.2 |
| acetamido | C#CC(O)(CNC(C)=O)OC | C#CC([O])(O)CNC(C)=O + [CH3] | 88.0 |
| nitro | C#CC(O)(C[N+](=O)[O-])OC | C#CC([O])(O)C[N+](=O)[O-] + [CH3] | 91.1 |